Geometry, computed (isolated molecules, Å, at the energy minimum):

CN(/C=C\CC(=O)O)C[N+](=O)[O-], C6H10N2O4:

22
CN(/C=C\CC(=O)O)C[N+](=O)[O-] C6H10N2O4
C 0.40 -1.28 -2.32
N 0.31 -0.66 -1.00
C 0.05 0.73 -1.05
C 0.44 1.61 -0.13
C 1.26 1.27 1.09
C 0.39 1.27 2.32
O -0.18 0.31 2.77
O 0.29 2.49 2.87
C -0.37 -1.42 -0.03
N -1.87 -1.62 -0.33
O -2.42 -2.50 0.32
O -2.39 -0.90 -1.16
H 0.71 -2.32 -2.20
H 1.16 -0.77 -2.90
H -0.55 -1.25 -2.86
H -0.50 1.08 -1.92
H 0.16 2.65 -0.26
H 1.70 0.28 0.98
H 2.05 2.01 1.22
H -0.32 2.41 3.61
H -0.36 -0.96 0.95
H 0.02 -2.44 0.02

Rotational constants (GHz): 1.399, 0.595, 0.480

N#CCOC(=O)c1cccc(S)c1, C9H7NO2S:

20
N#CCOC(=O)c1cccc(S)c1 C9H7NO2S
N -2.34 -4.60 1.26
C -1.67 -3.97 0.55
C -0.83 -3.22 -0.37
O -0.73 -1.89 0.14
C 0.04 -1.09 -0.63
O 0.57 -1.47 -1.65
C 0.14 0.29 -0.08
C -0.48 0.66 1.10
C -0.34 1.96 1.56
C 0.42 2.88 0.85
C 1.05 2.51 -0.34
S 1.99 3.72 -1.20
C 0.91 1.20 -0.81
H 0.16 -3.68 -0.44
H -1.27 -3.22 -1.37
H -1.07 -0.06 1.65
H -0.82 2.27 2.48
H 0.53 3.89 1.21
H 2.37 2.94 -2.21
H 1.38 0.88 -1.72

Rotational constants (GHz): 2.055, 0.296, 0.259